# Enthalpies of homolysis (calculated, gas phase, 298.15 K, ±1.8 kJ/mol)

## Oc1cscc1S

| bond | radicals formed | enthalpy of homolysis (kJ/mol) |
| --- | --- | --- |
| C-O | [OH] + Sc1[c]csc1 | 479.6 |
| C-S | Oc1[c]csc1 + [SH] | 390.3 |
| O-H | [O]c1cscc1S + [H] | 340.7 |
| C-H | Oc1[c]scc1S + [H] | 499.9 |
| C-H | Oc1cs[c]c1S + [H] | 495.9 |
| S-H | Oc1cscc1[S] + [H] | 316.4 |

## CC1COC(C(N)=O)C1

| bond | radicals formed | enthalpy of homolysis (kJ/mol) |
| --- | --- | --- |
| C-C | [CH3] + NC(=O)C1C[CH]CO1 | 371.4 |
| C-C | CC1C[CH]OC1 + N[C]=O | 354.5 |
| C-N | CC1COC([C]=O)C1 + [NH2] | 427.2 |
| C-H | [CH2]C1COC(C(N)=O)C1 + [H] | 424.8 |
| C-H | C[C]1COC(C(N)=O)C1 + [H] | 405.7 |
| C-H | CC1[CH]OC(C(N)=O)C1 + [H] | 399.1 |
| C-H | CC1CO[C](C(N)=O)C1 + [H] | 360.5 |
| N-H | CC1COC(C([NH])=O)C1 + [H] | 485.9 |
| C-H | CC1[CH]C(C(N)=O)OC1 + [H] | 415.7 |

## CN(C)C#[N+][O-]

| bond | radicals formed | enthalpy of homolysis (kJ/mol) |
| --- | --- | --- |
| C-N | [CH3] + C[N]C#[N+][O-] | 258.6 |
| C-N | C[N]C + [C]#[N+][O-] | 333.6 |
| C-H | [CH2]N(C)C#[N+][O-] + [H] | 394.8 |

## C#CCC(F)F

| bond | radicals formed | enthalpy of homolysis (kJ/mol) |
| --- | --- | --- |
| C-C | [C]#C + [CH2]C(F)F | 526.6 |
| C-C | C#C[CH2] + F[CH]F | 348.6 |
| C-F | C#CC[CH]F + [F] | 507.5 |
| C-H | [C]#CCC(F)F + [H] | 559.9 |
| C-H | C#C[CH]C(F)F + [H] | 381.3 |
| C-H | C#CC[C](F)F + [H] | 429.0 |

## COCC(N)=S

| bond | radicals formed | enthalpy of homolysis (kJ/mol) |
| --- | --- | --- |
| C-O | [CH3] + NC(=S)C[O] | 346.9 |
| C-O | C[O] + [CH2]C(N)=S | 325.4 |
| C-C | [CH2]OC + N[C]=S | 349.2 |
| C-N | COC[C]=S + [NH2] | 421.7 |
| C-H | [CH2]OCC(N)=S + [H] | 407.0 |
| C-H | CO[CH]C(N)=S + [H] | 346.7 |
| N-H | COCC([NH])=S + [H] | 412.1 |

## CN(C)CC(=O)CN

| bond | radicals formed | enthalpy of homolysis (kJ/mol) |
| --- | --- | --- |
| C-N | [CH3] + C[N]CC(=O)CN | 328.5 |
| C-N | C[N]C + [CH2]C(=O)CN | 305.4 |
| C-C | [CH2]N(C)C + NC[C]=O | 311.0 |
| C-C | CN(C)C[C]=O + [CH2]N | 316.6 |
| C-N | [CH2]C(=O)CN(C)C + [NH2] | 334.0 |
| C-H | [CH2]N(C)CC(=O)CN + [H] | 395.0 |
| C-H | CN(C)[CH]C(=O)CN + [H] | 327.0 |
| C-H | CN(C)CC(=O)[CH]N + [H] | 315.7 |
| N-H | CN(C)CC(=O)C[NH] + [H] | 418.4 |

## C=CC(C=O)CCl

| bond | radicals formed | enthalpy of homolysis (kJ/mol) |
| --- | --- | --- |
| C-C | [CH]=C + O=C[CH]CCl | 381.6 |
| C-C | C=C[CH]CCl + [CH]=O | 283.6 |
| C-C | C=C[CH]C=O + [CH2]Cl | 281.2 |
| C-Cl | [CH2]C(C=C)C=O + [Cl] | 352.3 |
| C-H | [CH]=CC(C=O)CCl + [H] | 466.4 |
| C-H | C=[C]C(C=O)CCl + [H] | 454.5 |
| C-H | C=C[C](C=O)CCl + [H] | 330.6 |
| C-H | C=CC([C]=O)CCl + [H] | 377.9 |
| C-H | C=CC([CH]Cl)C=O + [H] | 409.9 |

## NCCC(N)CCl

| bond | radicals formed | enthalpy of homolysis (kJ/mol) |
| --- | --- | --- |
| C-N | [NH2] + [CH2]CC(N)CCl | 360.2 |
| C-C | [CH2]N + [CH2]C(N)CCl | 347.2 |
| C-C | [CH2]CN + N[CH]CCl | 340.0 |
| C-N | NCC[CH]CCl + [NH2] | 359.8 |
| C-C | N[CH]CCN + [CH2]Cl | 349.5 |
| C-Cl | [CH2]C(N)CCN + [Cl] | 361.7 |
| N-H | [NH]CCC(N)CCl + [H] | 418.7 |
| C-H | N[CH]CC(N)CCl + [H] | 386.2 |
| C-H | NC[CH]C(N)CCl + [H] | 421.7 |
| C-H | NCC[C](N)CCl + [H] | 376.7 |
| N-H | [NH]C(CCl)CCN + [H] | 422.4 |
| C-H | NCCC(N)[CH]Cl + [H] | 413.4 |